**Reaction energies (calculated, gas phase, 298.15 K, machine-learned potential, ±0.6 kcal/mol)**

| reaction | type | ΔH (kcal/mol) |
| --- | --- | --- |
| C#CN1CC(C(C)=O)CC1=O + methylamine (CN) = C#CN1CC(C(C)=NC)CC1=O + water (O) | imine formation with methylamine | -1.6 |
| C#CN1CC(C(C)=O)CC1=O + hydrogen ([H][H]) = C#CN1CC(C(C)O)CC1=O | hydrogenation of the C=O bond | -15.8 |
| C#CN1CC(C(C)=O)CC1=O + water (O) = C#CN1CC(C(C)(O)O)CC1=O | hydration of the carbonyl group | -6.3 |
| C#CN1CC(C(C)=O)CC1=O + methane (C) = C#CN1CC(C=O)CC1=O + ethane (CC) | exchange of groups with methane | 10.2 |
| CCCOC(=O)CON=O + methane (C) = CCCOC=O + CCON=O | exchange of groups with methane | 5.2 |
| CCCOC(=O)CON=O + water (O) = CCCOC(=O)CO + O=NO | hydrolysis of the nitrite | 1.5 |
| CCCOC(=O)CON=O + methane (C) = ethane (CC) + CCOC(=O)CON=O | exchange of groups with methane | 2.7 |
| CCCOC(=O)CON=O + chlorine (ClCl) = CCC(Cl)OC(=O)CON=O + hydrogen chloride (Cl) | chlorination of a saturated carbon | -29.9 |
| NC(=O)C1C=N1 + chlorine (ClCl) = NC(=O)C1(Cl)C=N1 + hydrogen chloride (Cl) | chlorination of a saturated carbon | -26.8 |
| NC(=O)C1C=N1 + hydrogen ([H][H]) = NC(=O)C1CN1 | hydrogenation of the C=N bond | -36.0 |
| NC(=O)C1C=N1 + water (O) = ammonia (N) + O=C(O)C1C=N1 | hydrolysis of the C(=O)-N bond | 2.2 |
| NC(=O)C1C=N1 + methane (C) = CC1C=N1 + formamide (NC=O) | exchange of groups with methane | 9.4 |
| CN(C)c1ccc(N)cn1 + chlorine (ClCl) = CN(C)c1cc(Cl)c(N)cn1 + hydrogen chloride (Cl) | chlorination of the aromatic ring | -30.8 |
| CN(C)c1ccc(N)cn1 + chlorine (ClCl) = CN(C)c1ccc(N)c(Cl)n1 + hydrogen chloride (Cl) | chlorination of the aromatic ring | -33.1 |
| CN(C)c1ccc(N)cn1 + chlorine (ClCl) = CN(CCl)c1ccc(N)cn1 + hydrogen chloride (Cl) | chlorination of a saturated carbon | -34.0 |
| CN(C)c1ccc(N)cn1 + nitric acid (O[N+](=O)[O-]) = CN(C)c1ccc(N)c([N+](=O)[O-])n1 + water (O) | nitration of the aromatic ring with nitric acid | -32.6 |
| CS(=O)C=CCC(C)(C)C + hydrogen bromide (Br) = CS(=O)CC(Br)CC(C)(C)C | addition of hydrogen bromide to the C=C bond | -15.1 |
| CS(=O)C=CCC(C)(C)C + bromine (BrBr) = CS(=O)C(Br)C(Br)CC(C)(C)C | addition of bromine to the C=C bond | -24.4 |
| CS(=O)C=CCC(C)(C)C + hydrogen bromide (Br) = CS(=O)C(Br)CCC(C)(C)C | addition of hydrogen bromide to the C=C bond | -15.5 |
| CS(=O)C=CCC(C)(C)C + 1,3-butadiene (C=CC=C) = CS(=O)C1CC=CCC1CC(C)(C)C | Diels-Alder reaction with 1,3-butadiene | -37.0 |
| CC(=O)OC1CCC(S)C1 + chlorine (ClCl) = CC(=O)OC1CC(S)C(Cl)C1 + hydrogen chloride (Cl) | chlorination of a saturated carbon | -30.9 |
| CC(=O)OC1CCC(S)C1 + chlorine (ClCl) = O=C(CCl)OC1CCC(S)C1 + hydrogen chloride (Cl) | chlorination of a saturated carbon | -22.9 |
| CC(=O)OC1CCC(S)C1 + methane (C) = ethane (CC) + O=COC1CCC(S)C1 | exchange of groups with methane | 10.1 |
| CC(=O)OC1CCC(S)C1 + water (O) = acetic acid (CC(=O)O) + OC1CCC(S)C1 | hydrolysis of the C(=O)-O bond | 3.7 |
| CC(C)CC=CCC=O + hydrogen cyanide (C#N) = CC(C)CC=CCC(O)C#N | addition of hydrogen cyanide to the carbonyl group | -15.3 |
| CC(C)CC=CCC=O + hydroxylamine (NO) = CC(C)CC=CCC=NO + water (O) | oxime formation | -13.2 |
| CC(C)CC=CCC=O + hydrogen chloride (Cl) = CC(C)CC(Cl)CCC=O | addition of hydrogen chloride to the C=C bond | -17.3 |
| CC(C)CC=CCC=O + methanol (CO) = COC(O)CC=CCC(C)C | addition of methanol to the carbonyl group | -11.9 |
| C=CC(C=O)OC + 1,3-butadiene (C=CC=C) = COC(C=O)C1CC=CCC1 | Diels-Alder reaction with 1,3-butadiene | -40.6 |
| C=CC(C=O)OC + hydrogen bromide (Br) = COC(C=O)CCBr | addition of hydrogen bromide to the C=C bond | -18.2 |
| C=CC(C=O)OC + methane (C) = C=CC(C)OC + formaldehyde (C=O) | exchange of groups with methane | 7.2 |
| C=CC(C=O)OC + hydrogen chloride (Cl) = COC(C=O)C(C)Cl | addition of hydrogen chloride to the C=C bond | -16.3 |